Calculated geometry and vibrations (isolated molecules, Å, at the energy minimum)

CO[C@@](O)(CBr)[S@](C)=O, C4H9BrO3S

Frequencies (harmonic, cm-1): 76, 91, 100, 119, 194, 217, 249, 278, 295, 318, 333, 351, 385, 510, 566, 641, 702, 715, 741, 831, 947, 958, 969, 1044, 1086, 1136, 1181, 1190, 1216, 1238, 1294, 1330, 1457, 1467, 1471, 1481, 1484, 1507, 1515, 3042, 3049, 3119, 3120, 3156, 3164, 3166, 3196, 3358
Zero-point energy: 359 kJ/mol
Entropy at 298.15 K (vibrations below 60 cm^-1 counted as 60): 435.0 J/(mol K)
Rotational constants (GHz): 1.462, 0.695, 0.573

18
C4H9BrO3S
C -0.4901 -0.1680 -1.7160
O 1.2423 0.4922 1.7127
O -1.3238 -1.0513 0.2681
H -1.1052 -0.7202 2.3163
O 0.9450 -1.2192 -0.1843
H 1.4096 -0.9229 0.6346
H 0.5496 2.4208 -1.1856
C -0.1929 -0.4562 -0.2633
H -0.8147 -1.0892 -2.1886
Br -1.9288 1.1111 -1.9299
H -2.1377 -2.0692 1.7967
H 0.3794 0.2312 -2.2221
H 1.9443 1.3254 -0.8428
H -0.3683 -2.2171 1.7000
C 1.1968 1.9952 -0.4228
H 1.6836 2.7862 0.1424
C -1.2128 -1.5374 1.6028
S 0.2236 1.0886 0.7818

CCc1ccc(P(C)C)c(N(C)C)c1C(F)F, C13H20F2NP

Frequencies (harmonic, cm-1): 48, 50, 74, 84, 105, 108, 135, 146, 152, 169, 186, 198, 210, 224, 233, 237, 260, 269, 282, 286, 299, 330, 353, 378, 420, 462, 519, 533, 572, 595, 651, 682, 694, 721, 750, 799, 810, 827, 833, 848, 883, 915, 923, 962, 979, 980, 1037, 1074, 1081, 1087, 1098, 1118, 1128, 1170, 1178, 1205, 1232, 1256, 1268, 1290, 1307, 1311, 1325, 1343, 1360, 1394, 1411, 1415, 1451, 1458, 1466, 1470, 1474, 1480, 1484, 1491, 1500, 1501, 1506, 1509, 1512, 1522, 1540, 1607, 1632, 2954, 2972, 3024, 3031, 3042, 3050, 3050, 3069, 3110, 3112, 3114, 3123, 3123, 3126, 3131, 3141, 3150, 3167, 3174, 3199
Zero-point energy: 812 kJ/mol
Entropy at 298.15 K (vibrations below 60 cm^-1 counted as 60): 590.7 J/(mol K)
Rotational constants (GHz): 0.644, 0.312, 0.240

37
C13H20F2NP
F -1.2349 2.9987 -1.2960
C 0.1275 1.6599 2.3834
H -1.1841 0.0670 -3.8902
H -0.9035 1.6934 -3.3135
H 0.5150 -4.1271 2.7818
C -0.6930 -1.8148 -0.4095
H 2.8237 1.5891 1.9506
H 2.5578 -2.4365 0.8891
H -0.7093 1.0362 2.6907
H 0.5129 -4.0034 1.0158
C -2.9277 1.0015 -3.0490
C 2.1831 1.5791 1.0663
H -0.2669 2.6181 2.0156
P 0.5508 -1.8060 2.1667
C 0.1085 -3.5751 1.9343
H -0.8804 -2.8716 -0.2835
C -0.0162 -1.0983 0.5747
H 0.2618 2.8573 -0.0176
H 2.8159 -0.9688 1.8599
H 2.7995 -2.5505 2.6447
C 0.2033 0.2739 0.3725
H 2.6800 1.0042 0.2874
H 0.7406 1.8628 3.2617
H 2.0946 2.6159 0.7168
N 0.9253 0.9454 1.4075
H -0.9733 -3.7029 1.9464
C -1.1131 -1.1928 -1.5777
F 0.8394 2.6768 -1.9066
H -1.6092 -1.7758 -2.3439
C -0.0729 2.3834 -0.9324
H -3.4595 0.0711 -2.8512
H -3.2766 1.3968 -4.0020
C -0.2638 0.9036 -0.7905
C 2.3574 -1.9541 1.8462
H -3.1862 1.7127 -2.2675
C -0.9084 0.1658 -1.7968
C -1.4182 0.7651 -3.0844

CP(C)[C@@H]1CC[C@H]1F, C6H12FP

Frequencies (harmonic, cm-1): 44, 97, 132, 191, 195, 201, 252, 257, 322, 401, 455, 574, 688, 730, 735, 793, 826, 875, 905, 930, 940, 966, 989, 1020, 1091, 1101, 1132, 1213, 1231, 1251, 1256, 1269, 1316, 1323, 1333, 1397, 1465, 1468, 1477, 1480, 1488, 1508, 3023, 3026, 3036, 3068, 3072, 3077, 3112, 3113, 3125, 3128, 3135, 3146
Zero-point energy: 445 kJ/mol
Entropy at 298.15 K (vibrations below 60 cm^-1 counted as 60): 404.5 J/(mol K)
Rotational constants (GHz): 2.595, 1.211, 0.909

20
C6H12FP
H 0.3434 -0.9038 -0.7298
H 2.6607 2.1198 0.0627
H -1.0440 0.4908 -2.2487
C 1.6802 -0.2478 1.7356
H 2.1711 -0.9494 1.0592
P 0.6601 0.9756 0.8211
H 1.0497 -0.8083 2.4245
H -1.7788 1.3127 -0.8564
H 2.4382 0.2750 2.3179
H 1.4116 2.1395 -1.1789
H 2.3732 0.6686 -0.9175
C 1.8954 1.5179 -0.4261
C -0.3045 -0.1858 -0.2183
H -3.3348 -0.6866 -0.8033
H -2.0369 -1.6803 -1.5156
F -1.1869 -2.2269 0.8809
C -1.3556 0.3753 -1.2150
C -2.2599 -0.8329 -0.8699
C -1.4647 -0.9538 0.4270
H -1.9176 -0.3997 1.2507

O=Cc1nncc(C(=O)O)c1O, C6H4N2O4

Frequencies (harmonic, cm-1): 62, 91, 162, 189, 236, 306, 307, 370, 411, 436, 456, 545, 594, 606, 654, 700, 748, 749, 815, 824, 897, 958, 992, 1030, 1121, 1159, 1213, 1297, 1323, 1346, 1394, 1409, 1435, 1474, 1592, 1657, 1721, 1828, 3049, 3216, 3351, 3694
Zero-point energy: 278 kJ/mol
Entropy at 298.15 K (vibrations below 60 cm^-1 counted as 60): 404.2 J/(mol K)
Rotational constants (GHz): 1.667, 0.777, 0.530

16
C6H4N2O4
O 2.9297 -0.1414 -0.3272
C 2.2615 -0.0545 0.8262
C 0.7623 0.0072 0.7466
N -1.9990 0.1344 0.9196
N -1.2878 0.1610 2.0344
H 2.3192 -0.1525 -1.0783
O 0.5724 -0.1086 -1.6245
H -0.1515 -0.1161 -2.2927
C 0.0431 0.0995 1.9371
C 0.0061 -0.0209 -0.4156
C -2.2784 0.0231 -1.4304
H 0.5866 0.1242 2.8709
O -1.8514 -0.0600 -2.5714
O 2.8287 -0.0273 1.8820
H -3.3513 0.0847 -1.2152
C -1.3902 0.0471 -0.2614

COB(O)c1c2c(c(NN)c3ccncc13)CC[C@@H](C)N2B(O)O, C14H20B2N4O4

Frequencies (harmonic, cm-1): 30, 41, 49, 77, 83, 92, 108, 125, 142, 150, 158, 169, 179, 186, 196, 226, 251, 265, 279, 282, 316, 331, 344, 347, 370, 409, 433, 443, 450, 478, 494, 503, 509, 534, 546, 560, 574, 597, 613, 655, 665, 671, 690, 716, 734, 771, 794, 807, 821, 827, 855, 901, 916, 936, 943, 959, 980, 985, 1002, 1014, 1030, 1039, 1052, 1070, 1085, 1098, 1139, 1140, 1152, 1168, 1192, 1201, 1208, 1213, 1242, 1255, 1264, 1289, 1314, 1333, 1352, 1371, 1376, 1382, 1390, 1401, 1410, 1418, 1420, 1428, 1432, 1454, 1469, 1484, 1493, 1497, 1500, 1508, 1511, 1517, 1519, 1524, 1601, 1626, 1647, 1672, 3031, 3038, 3041, 3046, 3085, 3107, 3108, 3126, 3134, 3134, 3137, 3173, 3182, 3194, 3451, 3538, 3574, 3839, 3856, 3882
Zero-point energy: 940 kJ/mol
Entropy at 298.15 K (vibrations below 60 cm^-1 counted as 60): 648.8 J/(mol K)
Rotational constants (GHz): 0.318, 0.238, 0.164

44
C14H20B2N4O4
H -0.8990 0.3531 3.1544
H 1.4227 4.2292 0.7795
O -0.2885 -4.1409 0.1952
C -2.8852 -1.1345 -0.0882
N -0.4813 -1.7496 0.1223
H -2.6909 -1.4965 2.6657
N -0.2977 2.6858 2.0733
H -1.2233 -1.0537 -4.0970
H -2.1935 0.7471 2.0638
C -1.7361 -1.3675 2.1538
C -0.3371 0.4777 1.1081
C -1.8245 -1.8691 0.7208
C 2.2799 1.7568 -1.9639
H 2.9073 4.8019 -1.0678
H -1.0000 -1.9795 2.6782
H -2.6271 -0.0858 -0.2384
H -2.0623 -2.9285 0.7242
H -1.4773 -2.1852 -2.7527
C -0.9446 -1.2932 -3.0737
C 1.4127 1.2772 -0.9408
O 0.4491 -1.5521 -3.0495
H 0.3573 -4.8481 0.1722
H -1.2049 -0.4628 -2.4199
H 2.1339 -2.0929 -0.1267
N 0.2905 2.4340 3.3555
C 2.4594 3.8191 -1.0140
H -0.1255 3.6342 1.7729
O 1.6981 -2.9443 -0.0605
B 1.2963 -1.0097 -2.1435
C 0.0498 -0.4380 0.0826
C 1.0515 2.1932 0.0740
B 0.3383 -2.9255 0.0755
C -1.3222 0.0972 2.1854
C 0.1492 1.7694 1.0871
C 1.6222 3.4888 0.0168
H -3.8387 -1.1729 0.4386
N 2.7848 2.9675 -2.0195
H -0.3042 2.8646 4.0501
C 0.8952 -0.0521 -0.9527
H 1.2092 2.8618 3.4138
H 2.7779 -1.8853 -3.0292
H -3.0167 -1.5970 -1.0638
O 2.6280 -1.2816 -2.2971
H 2.5670 1.0878 -2.7648

C=C[C@@H](O)Cc1ncnnc1OC, C8H11N3O2

Frequencies (harmonic, cm-1): 42, 64, 85, 119, 132, 156, 202, 214, 277, 299, 308, 325, 433, 454, 509, 559, 586, 600, 627, 636, 676, 781, 797, 880, 909, 946, 953, 962, 1016, 1023, 1043, 1070, 1082, 1162, 1185, 1186, 1213, 1235, 1261, 1272, 1283, 1317, 1342, 1387, 1406, 1424, 1441, 1452, 1473, 1495, 1506, 1508, 1591, 1604, 1699, 2986, 3041, 3064, 3084, 3147, 3153, 3167, 3181, 3216, 3258, 3770
Zero-point energy: 504 kJ/mol
Entropy at 298.15 K (vibrations below 60 cm^-1 counted as 60): 463.4 J/(mol K)
Rotational constants (GHz): 1.474, 0.474, 0.370

24
C8H11N3O2
H -2.7761 1.2479 1.6159
H 2.2541 3.1971 -1.9705
N 2.9827 -0.1998 -0.7279
C 1.7854 0.3198 -0.6148
H -0.5114 1.2875 0.5003
H -1.1605 -0.6437 1.9770
O -1.9180 -1.7678 0.4255
O 1.5379 1.5500 -1.0718
H -4.9711 0.4427 0.9491
C -0.6485 0.2753 0.1135
N 0.9102 -1.5834 0.4391
H 3.4588 2.3376 -0.9663
C 0.6973 -0.3677 -0.0095
C -4.0927 -0.1680 0.8006
H -4.2128 -1.1434 0.3543
N 3.1850 -1.4468 -0.2552
H -1.0892 -2.2587 0.4463
C 2.6443 2.2295 -1.6777
H -1.0792 0.3871 -0.8851
C 2.1644 -2.0665 0.2891
H 3.0005 1.6765 -2.5430
C -2.8904 0.2686 1.1649
C -1.6229 -0.5091 0.9907
H 2.3520 -3.0647 0.6556